Calculated reaction energies (gas phase, 298.15 K, ±0.03 eV)

{"reaction": "CC(=O)CNC(=O)O + CO → COC(=O)NCC(C)=O + O", "reaction_enthalpy_ev": -0.179}
{"reaction": "CC(=O)CNC(=O)O + NO → CC(CNC(=O)O)=NO + O", "reaction_enthalpy_ev": -0.426}
{"reaction": "CC(=O)CNC(=O)O + CN → CNC(=O)NCC(C)=O + O", "reaction_enthalpy_ev": -0.177}
{"reaction": "CC(=O)CNC(=O)O + O → CC(O)(O)CNC(=O)O", "reaction_enthalpy_ev": -0.296}